**Tautomers, computed (isolated molecules, 298.15 K, from a machine-learned potential, ±0.5 kcal/mol)**

{"tautomer_a": "CC(=O)N=c1ccnc(S)[nH]1", "tautomer_b": "CC(=O)Nc1ccnc(S)n1", "delta_h_a_to_b_kcal_per_mol": -9.7, "delta_g_a_to_b_kcal_per_mol": -10.1}
{"tautomer_a": "CC(O)=Nc1ccnc(S)n1", "tautomer_b": "CC(=O)Nc1ccnc(S)n1", "delta_h_a_to_b_kcal_per_mol": -7.0, "delta_g_a_to_b_kcal_per_mol": -7.8}
{"tautomer_a": "CC(O)=Nc1ccnc(=S)[nH]1", "tautomer_b": "CC(=O)Nc1ccnc(S)n1", "delta_h_a_to_b_kcal_per_mol": -20.8, "delta_g_a_to_b_kcal_per_mol": -21.5}
{"tautomer_a": "CC(=O)Nc1cc[nH]c(=S)n1", "tautomer_b": "CC(=O)Nc1ccnc(S)n1", "delta_h_a_to_b_kcal_per_mol": -4.9, "delta_g_a_to_b_kcal_per_mol": -5.1}
{"tautomer_a": "C=C(O)OC=CC=C(N)O", "tautomer_b": "CC(=O)OC=CCC(N)=O", "delta_h_a_to_b_kcal_per_mol": -43.4, "delta_g_a_to_b_kcal_per_mol": -44.3}
{"tautomer_a": "C=C(O)OC=CCC(N)=O", "tautomer_b": "CC(=O)OC=CCC(N)=O", "delta_h_a_to_b_kcal_per_mol": -25.5, "delta_g_a_to_b_kcal_per_mol": -25.8}
{"tautomer_a": "CC(=O)OC=CCC(=N)O", "tautomer_b": "CC(=O)OC=CCC(N)=O", "delta_h_a_to_b_kcal_per_mol": -12.6, "delta_g_a_to_b_kcal_per_mol": -13.3}
{"tautomer_a": "CC(=O)OC=CC=C(N)O", "tautomer_b": "CC(=O)OC=CCC(N)=O", "delta_h_a_to_b_kcal_per_mol": -18.1, "delta_g_a_to_b_kcal_per_mol": -17.5}
{"tautomer_a": "N=c1cc(S)[nH]c(CN)n1", "tautomer_b": "NCc1nc(N)cc(S)n1", "delta_h_a_to_b_kcal_per_mol": -17.4, "delta_g_a_to_b_kcal_per_mol": -17.4}
{"tautomer_a": "N=C1CC(=S)NC(CN)=N1", "tautomer_b": "NCc1nc(N)cc(S)n1", "delta_h_a_to_b_kcal_per_mol": -13.9, "delta_g_a_to_b_kcal_per_mol": -14.4}
{"tautomer_a": "NCc1nc(=S)cc(N)[nH]1", "tautomer_b": "NCc1nc(N)cc(S)n1", "delta_h_a_to_b_kcal_per_mol": -12.8, "delta_g_a_to_b_kcal_per_mol": -13.3}
{"tautomer_a": "N=c1cc(S)nc(CN)[nH]1", "tautomer_b": "NCc1nc(N)cc(S)n1", "delta_h_a_to_b_kcal_per_mol": -10.8, "delta_g_a_to_b_kcal_per_mol": -11.1}